# Calculated vibrations (isolated molecules, harmonic)

## CN(C)n1cccc1, C6H10N2

Harmonic vibrations (cm^-1): 61, 124, 229, 248, 274, 357, 446, 484, 628, 629, 638, 690, 730, 838, 879, 882, 934, 992, 1046, 1076, 1082, 1092, 1119, 1194, 1231, 1263, 1283, 1337, 1406, 1433, 1441, 1466, 1489, 1502, 1505, 1517, 1525, 1553, 2988, 2990, 3098, 3100, 3147, 3150, 3247, 3259, 3273, 3283
Zero-point energy: 407.7 kJ/mol
Entropy at 298.15 K (vibrations below 60 cm^-1 counted as 60): 361.2 J/(mol K)
Rotational constants (GHz): 4.570, 1.491, 1.444

## Cln1cccc1, C4H4ClN

Harmonic vibrations (cm^-1): 127, 307, 502, 569, 622, 683, 715, 833, 874, 882, 946, 1058, 1086, 1095, 1232, 1282, 1380, 1429, 1493, 1553, 3254, 3266, 3287, 3291
Zero-point energy: 190.0 kJ/mol
Entropy at 298.15 K (vibrations below 60 cm^-1 counted as 60): 303.4 J/(mol K)
Rotational constants (GHz): 9.126, 2.180, 1.760

## FC(F)n1cccc1, C5H5F2N

Harmonic vibrations (cm^-1): 41, 129, 213, 390, 497, 587, 598, 620, 705, 741, 846, 860, 887, 896, 990, 1070, 1092, 1112, 1146, 1163, 1292, 1340, 1363, 1395, 1433, 1444, 1533, 1571, 3107, 3254, 3266, 3285, 3290
Zero-point energy: 252.1 kJ/mol
Entropy at 298.15 K (vibrations below 60 cm^-1 counted as 60): 344.3 J/(mol K)
Rotational constants (GHz): 4.787, 1.618, 1.239

## FCn1cccc1, C5H6FN

Harmonic vibrations (cm^-1): 94, 118, 344, 430, 620, 628, 700, 736, 748, 851, 884, 892, 986, 1033, 1052, 1080, 1107, 1110, 1267, 1313, 1343, 1428, 1442, 1444, 1518, 1542, 1574, 3088, 3153, 3249, 3258, 3269, 3277
Zero-point energy: 272.6 kJ/mol
Entropy at 298.15 K (vibrations below 60 cm^-1 counted as 60): 327.3 J/(mol K)
Rotational constants (GHz): 6.889, 1.949, 1.690

## Fn1cccc1, C4H4FN

Harmonic vibrations (cm^-1): 135, 401, 536, 626, 651, 652, 702, 816, 870, 878, 980, 1069, 1078, 1083, 1280, 1308, 1425, 1452, 1514, 1543, 3258, 3270, 3297, 3300
Zero-point energy: 192.1 kJ/mol
Entropy at 298.15 K (vibrations below 60 cm^-1 counted as 60): 294.5 J/(mol K)
Rotational constants (GHz): 9.079, 3.616, 2.586

## O=C(O)n1cccc1, C5H5NO2

Harmonic vibrations (cm^-1): 104, 147, 234, 447, 548, 555, 602, 616, 711, 721, 756, 784, 880, 881, 906, 960, 1050, 1095, 1099, 1166, 1269, 1292, 1375, 1420, 1473, 1522, 1590, 1829, 3254, 3266, 3293, 3301, 3804
Zero-point energy: 256.9 kJ/mol
Entropy at 298.15 K (vibrations below 60 cm^-1 counted as 60): 336.6 J/(mol K)
Rotational constants (GHz): 5.190, 1.719, 1.291